**Bond lengths and angles of CN(/C=C\C(F)F)CCCl (computed, gas phase, atoms numbered as in the SMILES, hydrogens last)**

| bond | length (Å) |
| --- | --- |
| C1-N2 | 1.446 |
| N2-C3 | 1.370 |
| C3=C4 | 1.348 |
| C4-C5 | 1.482 |
| C5-F6 | 1.362 |
| C5-F7 | 1.375 |
| N2-C8 | 1.447 |
| C8-C9 | 1.521 |
| C9-Cl10 | 1.782 |

| angle | value (degrees) |
| --- | --- |
| C1-N2-C3 | 121.9 |
| C1-N2-C8 | 116.8 |
| C3-N2-C8 | 117.6 |
| N2-C3-C4 | 131.7 |
| C3-C4-C5 | 129.2 |
| C4-C5-F6 | 109.0 |
| C4-C5-F7 | 111.7 |
| F6-C5-F7 | 105.8 |
| N2-C8-C9 | 112.2 |
| C8-C9-Cl10 | 109.9 |